# Calculated bonds broken and formed (gas phase, 298.15 K, bond dissociation enthalpies in kJ/mol, machine-learned potential, ±1.8 kJ/mol)

CCCC(N)O + [H][H] -> NCO + CCC; broken C-C in CCCC(N)O 361, H-H in [H][H] 435; formed C-H in NCO 396, C-H in CCC 424; ΔH 796 - 820 = -24 kJ/mol